Calculated conformers (gas phase, atoms numbered as in the SMILES, hydrogens last, ±0.4 kJ/mol)

CCN1CCN(OC(C)=O)CC1:

| conformer | shape | ΔE (kJ/mol) |
| --- | --- | --- |
| 1 | C1-C2-N3-C4 -167°; C5-N6-O7-C8 122°; N6-O7-C8-C9 180°; C2 on N3 axial; O7 on N6 equatorial | 0.00 |
| 2 | C1-C2-N3-C4 -167°; C5-N6-O7-C8 122°; N6-O7-C8-C9 0°; C2 on N3 axial; O7 on N6 equatorial | 2.42 |
| 3 | C1-C2-N3-C4 -67°; C5-N6-O7-C8 -63°; N6-O7-C8-C9 -180°; C2 on N3 axial; O7 on N6 equatorial | 7.59 |
| 4 | C1-C2-N3-C4 69°; C5-N6-O7-C8 122°; N6-O7-C8-C9 -180°; C2 on N3 axial; O7 on N6 equatorial | 11.13 |
| 5 | C1-C2-N3-C4 72°; C5-N6-O7-C8 123°; N6-O7-C8-C9 0°; C2 on N3 axial; O7 on N6 equatorial | 13.35 |

CN(C)N1CCN(C(N)=O)CC1:

| conformer | shape | ΔE (kJ/mol) |
| --- | --- | --- |
| 1 | C1-N2-N4-C5 -82°; C6-N7-C8-N9 27°; N7-C8-N9-H23 166° | 0.00 |
| 2 | C1-N2-N4-C5 83°; C6-N7-C8-N9 -168°; N7-C8-N9-H23 38° | 0.30 |
| 3 | C1-N2-N4-C5 -158°; C6-N7-C8-N9 -173°; N7-C8-N9-H23 -167° | 15.89 |
| 4 | C1-N2-N4-C5 86°; C6-N7-C8-N9 8°; N7-C8-N9-H23 -171° | 16.24 |
| 5 | C1-N2-N4-C5 153°; C6-N7-C8-N9 -8°; N7-C8-N9-H23 -35° | 21.91 |

CN(C)N1CCN(Cl)CC1:

| conformer | shape | ΔE (kJ/mol) |
| --- | --- | --- |
| 1 | C1-N2-N4-C5 83°; N2 on N4 equatorial; Cl8 on N7 equatorial | 0.00 |
| 2 | C1-N2-N4-C5 82°; N2 on N4 equatorial; Cl8 on N7 axial | 5.45 |
| 3 | C1-N2-N4-C5 -180°; N2 on N4 equatorial; Cl8 on N7 equatorial | 15.56 |
| 4 | C1-N2-N4-C5 -64°; N2 on N4 equatorial; Cl8 on N7 axial | 21.71 |

CN(C)N1CCN(F)CC1:

| conformer | shape | ΔE (kJ/mol) |
| --- | --- | --- |
| 1 | C1-N2-N4-C5 83°; N2 on N4 equatorial; F8 on N7 equatorial | 0.00 |
| 2 | C1-N2-N4-C5 180°; N2 on N4 equatorial; F8 on N7 equatorial | 15.43 |

CN1CCN(C(F)(F)F)CC1:

| conformer | shape | ΔE (kJ/mol) |
| --- | --- | --- |
| 1 | C4-N5-C6-F7 -176°; C1 on N2 equatorial; C6 on N5 equatorial | 0.00 |
| 2 | C4-N5-C6-F7 -64°; C1 on N2 axial; C6 on N5 equatorial | 14.26 |

CN1CCN(C(N)=O)CC1:

| conformer | shape | ΔE (kJ/mol) |
| --- | --- | --- |
| 1 | C4-N5-C6-N7 -28°; N5-C6-N7-H18 -167° | 0.00 |
| 2 | C4-N5-C6-N7 6°; N5-C6-N7-H18 -171° | 0.74 |
| 3 | C4-N5-C6-N7 -10°; N5-C6-N7-H18 37° | 15.77 |
| 4 | C4-N5-C6-N7 177°; N5-C6-N7-H18 -168° | 26.05 |
| 5 | C4-N5-C6-N7 -11°; N5-C6-N7-H18 -27° | 27.18 |